**Enthalpies of isomers of C9H13ClO (calculated, isolated molecules, 298.15 K, ±0.9 kJ/mol)**

| isomer | enthalpy above the lowest of these (kJ/mol) |
| --- | --- |
| CC(=O)C/C(=C/CCl)C1CC1 | 0 |
| CC(=O)C/C(=C\CCl)C1CC1 | 0 |